**Geometry of CS/C=C\CCO, C5H10OS, computed (gas phase, Å, at the energy minimum)**

Rotational constants (GHz): 4.524, 1.124, 0.998

17
CS/C=C\CCO
H 2.0820 -0.2492 0.1735
H 2.2638 -2.5469 1.0882
C -0.9960 1.3849 -0.0836
S 0.1111 -1.4974 0.8102
H -1.1477 2.4079 0.2680
H 1.7462 -1.7075 2.5750
H 1.1355 1.8309 -0.4864
C 1.0110 -0.1017 0.2506
H -0.6322 -0.3654 -1.8972
O -1.5455 -0.0731 -1.9631
H -2.6691 1.5069 -1.4397
H -1.1195 1.9459 -2.1639
H 1.0021 -3.2481 2.1125
H -1.5166 0.7097 0.5976
C 1.4213 -2.3184 1.7369
C -1.6117 1.2526 -1.4736
C 0.4653 1.0687 -0.1050